# Vibrations (calculated, isolated molecules, harmonic)

## N#C[C@]1(CC(=O)[C@@H]2CCC[C@H](NO)[C@@H](Cl)C2)CN[C@H](CO)C[C@@H]1Cl, C16H25Cl2N3O3

Frequencies (harmonic, cm-1): 18, 25, 36, 56, 57, 87, 95, 101, 110, 122, 139, 146, 174, 188, 198, 210, 222, 241, 250, 258, 275, 287, 317, 326, 333, 358, 367, 372, 394, 410, 433, 438, 456, 460, 492, 494, 531, 582, 597, 624, 650, 656, 698, 717, 741, 782, 799, 827, 836, 849, 860, 870, 874, 913, 923, 935, 939, 982, 1011, 1018, 1022, 1040, 1053, 1067, 1074, 1083, 1094, 1109, 1114, 1128, 1129, 1157, 1162, 1174, 1178, 1191, 1192, 1214, 1229, 1239, 1249, 1267, 1285, 1290, 1295, 1306, 1310, 1327, 1330, 1343, 1349, 1355, 1364, 1369, 1375, 1380, 1387, 1391, 1395, 1400, 1403, 1408, 1421, 1448, 1452, 1486, 1491, 1492, 1499, 1501, 1501, 1505, 1510, 1526, 1755, 2282, 2980, 2983, 3026, 3028, 3034, 3034, 3041, 3042, 3045, 3050, 3064, 3080, 3087, 3090, 3095, 3101, 3101, 3106, 3107, 3129, 3135, 3466, 3475, 3781, 3819
Zero-point energy: 11.230 eV
Entropy at 298.15 K (vibrations below 60 cm^-1 counted as 60): 687.3 J/(mol K)
Rotational constants (GHz): 0.372, 0.114, 0.110

## N#CC1(CC(F)F)NCCN1, C6H9F2N3

Frequencies (harmonic, cm-1): 35, 52, 112, 116, 118, 200, 228, 313, 332, 398, 489, 529, 561, 580, 693, 714, 757, 824, 842, 872, 906, 941, 979, 1042, 1073, 1082, 1123, 1148, 1150, 1176, 1215, 1251, 1268, 1292, 1336, 1343, 1380, 1412, 1432, 1444, 1475, 1497, 1518, 1539, 2274, 3041, 3074, 3080, 3103, 3128, 3140, 3148, 3527, 3556
Zero-point energy: 4.331 eV
Entropy at 298.15 K (vibrations below 60 cm^-1 counted as 60): 427.5 J/(mol K)
Rotational constants (GHz): 1.768, 0.781, 0.652

## N#C[C@]1(C/C=C/[C@@H]2CCCCN2)CCc2nnncc2[C@@H]1O, C16H21N5O

Frequencies (harmonic, cm-1): 18, 25, 30, 56, 80, 92, 114, 131, 135, 164, 206, 217, 229, 248, 268, 281, 306, 342, 355, 374, 389, 406, 420, 431, 456, 466, 476, 493, 525, 538, 578, 634, 647, 672, 708, 733, 766, 769, 814, 820, 833, 862, 870, 877, 892, 912, 936, 949, 960, 970, 981, 994, 1006, 1026, 1049, 1066, 1075, 1086, 1100, 1110, 1121, 1134, 1145, 1150, 1178, 1185, 1216, 1226, 1239, 1247, 1259, 1272, 1284, 1292, 1295, 1307, 1331, 1337, 1345, 1348, 1360, 1366, 1371, 1374, 1385, 1386, 1393, 1402, 1423, 1428, 1475, 1476, 1490, 1490, 1492, 1496, 1497, 1506, 1589, 1603, 1720, 2280, 2985, 3012, 3017, 3023, 3027, 3033, 3037, 3049, 3051, 3069, 3075, 3081, 3091, 3105, 3109, 3113, 3144, 3164, 3200, 3486, 3769
Zero-point energy: 9.827 eV
Entropy at 298.15 K (vibrations below 60 cm^-1 counted as 60): 603.4 J/(mol K)
Rotational constants (GHz): 0.896, 0.108, 0.103

## N#C[C@]1(C/C=C\[C@H]2CCCCN2)CCc2nnncc2[C@H]1O, C16H21N5O

Frequencies (harmonic, cm-1): 33, 44, 58, 67, 82, 91, 106, 134, 154, 186, 186, 214, 242, 259, 292, 299, 306, 336, 345, 380, 389, 432, 443, 475, 482, 498, 526, 552, 562, 580, 602, 613, 652, 703, 731, 773, 780, 797, 803, 806, 860, 876, 901, 909, 914, 932, 947, 958, 964, 966, 975, 978, 1014, 1025, 1037, 1074, 1088, 1092, 1102, 1108, 1125, 1134, 1141, 1165, 1170, 1198, 1215, 1225, 1242, 1245, 1266, 1268, 1273, 1276, 1292, 1305, 1324, 1339, 1344, 1354, 1363, 1368, 1375, 1382, 1390, 1396, 1405, 1422, 1450, 1476, 1478, 1486, 1492, 1497, 1499, 1511, 1528, 1538, 1599, 1611, 1710, 2279, 3004, 3022, 3028, 3042, 3046, 3047, 3050, 3052, 3055, 3083, 3084, 3096, 3104, 3109, 3112, 3125, 3130, 3160, 3175, 3211, 3499
Zero-point energy: 9.864 eV
Entropy at 298.15 K (vibrations below 60 cm^-1 counted as 60): 594.1 J/(mol K)
Rotational constants (GHz): 0.515, 0.176, 0.148